## Isomers of C6H9FOS (calculated, gas phase, 298.15 K, ±0.008 eV)

isomer	ΔH relative to the lowest isomer listed (eV)
C=CO[C@H](S)/C=C\CF	0.075
C=CO[C@H](S)/C=C/CF	0.000